Calculated conformers (isolated molecules, atoms numbered as in the SMILES, hydrogens last, ±0.1 kcal/mol)

Clc1ccn(C[C@H]2CSCN2)c1:

conformer: shape, ΔE (kcal/mol)
1: C4-N5-C6-C7 92°; N5-C6-C7-C8 -65°, 0.00
2: C4-N5-C6-C7 -84°; N5-C6-C7-C8 -64°, 0.03
3: C4-N5-C6-C7 -101°; N5-C6-C7-C8 59°, 0.21
4: C4-N5-C6-C7 -96°; N5-C6-C7-C8 58°, 0.93
5: C4-N5-C6-C7 76°; N5-C6-C7-C8 59°, 0.99

CC#C[C@H](NOC(C)=O)C(=O)O:

1: C3-C4-N5-O6 167°; C4-N5-O6-C7 -95°; N5-O6-C7-C8 -179°; C3-C4-C10-O11 -87°; C4-C10-O12-H21 6°, 0.00
2: C3-C4-N5-O6 -51°; C4-N5-O6-C7 107°; N5-O6-C7-C8 -176°; C3-C4-C10-O11 -31°; C4-C10-O12-H21 -7°; hydrogen bond N5-H···O9 1.99 Å, 0.19
3: C3-C4-N5-O6 59°; C4-N5-O6-C7 -111°; N5-O6-C7-C8 178°; C3-C4-C10-O11 -101°; C4-C10-O12-H21 -180°; hydrogen bond N5-H···O9 2.01 Å, 1.00
4: C3-C4-N5-O6 -64°; C4-N5-O6-C7 -136°; N5-O6-C7-C8 -179°; C3-C4-C10-O11 139°; C4-C10-O12-H21 -177°; hydrogen bond N5-H···O9 2.03 Å, 1.87
5: C3-C4-N5-O6 -57°; C4-N5-O6-C7 109°; N5-O6-C7-C8 -176°; C3-C4-C10-O11 13°; C4-C10-O12-H21 -178°; hydrogen bond N5-H···O9 2.00 Å, 1.88

C1CN[C@H](NC[C@H]2NC[C@H]3CCC[C@H]32)C1:

1: N3-C4-N5-C6 78°; C4-N5-C6-C7 80°; N5-C6-C7-N8 65°, 0.00
2: N3-C4-N5-C6 63°; C4-N5-C6-C7 -174°; N5-C6-C7-N8 66°, 0.05
3: N3-C4-N5-C6 155°; C4-N5-C6-C7 65°; N5-C6-C7-N8 60°, 0.81
4: N3-C4-N5-C6 -178°; C4-N5-C6-C7 -161°; N5-C6-C7-N8 -37°, 0.94
5: N3-C4-N5-C6 -180°; C4-N5-C6-C7 -59°; N5-C6-C7-N8 -178°, 0.99

C1CN[C@H](NC[C@H]2NC[C@H]3CCC[C@@H]32)C1:

1: N3-C4-N5-C6 93°; C4-N5-C6-C7 -69°; N5-C6-C7-N8 78°; hydrogen bond N8-H···N3 2.22 Å, 0.00
2: N3-C4-N5-C6 73°; C4-N5-C6-C7 67°; N5-C6-C7-N8 55°, 0.92
3: N3-C4-N5-C6 168°; C4-N5-C6-C7 -178°; N5-C6-C7-N8 176°, 1.19
4: N3-C4-N5-C6 175°; C4-N5-C6-C7 178°; N5-C6-C7-N8 -59°, 1.28

C1CN[C@H](NC[C@H]2NC[C@@H]3CCC[C@H]32)C1:

1: N3-C4-N5-C6 -180°; C4-N5-C6-C7 -179°; N5-C6-C7-N8 53°, 0.00
2: N3-C4-N5-C6 69°; C4-N5-C6-C7 178°; N5-C6-C7-N8 165°, 0.80
3: N3-C4-N5-C6 169°; C4-N5-C6-C7 84°; N5-C6-C7-N8 45°, 1.28
4: N3-C4-N5-C6 95°; C4-N5-C6-C7 -68°; N5-C6-C7-N8 173°, 1.74

C1CN[C@H](NC[C@H]2NC[C@@H]3CCC[C@@H]32)C1:

1: N3-C4-N5-C6 69°; C4-N5-C6-C7 86°; N5-C6-C7-N8 66°, 0.00
2: N3-C4-N5-C6 63°; C4-N5-C6-C7 171°; N5-C6-C7-N8 178°, 0.12
3: N3-C4-N5-C6 71°; C4-N5-C6-C7 120°; N5-C6-C7-N8 -55°, 0.56
4: N3-C4-N5-C6 -179°; C4-N5-C6-C7 -175°; N5-C6-C7-N8 177°, 1.00
5: N3-C4-N5-C6 173°; C4-N5-C6-C7 174°; N5-C6-C7-N8 56°, 2.16